Vibrations (calculated, gas phase, harmonic)

C=C[C@@H](CC)OC(=O)CC(C)(C)C, C11H20O2

Frequencies (harmonic, cm-1): 25, 45, 57, 65, 82, 114, 164, 180, 206, 228, 247, 273, 287, 302, 311, 335, 345, 382, 396, 427, 442, 461, 517, 624, 700, 738, 777, 810, 889, 911, 931, 947, 955, 957, 958, 967, 979, 999, 1014, 1058, 1061, 1072, 1111, 1154, 1161, 1210, 1234, 1270, 1283, 1292, 1319, 1321, 1322, 1354, 1377, 1398, 1404, 1409, 1418, 1434, 1468, 1479, 1486, 1487, 1491, 1492, 1506, 1512, 1515, 1516, 1523, 1696, 1782, 3024, 3026, 3032, 3040, 3043, 3058, 3078, 3093, 3100, 3102, 3103, 3105, 3108, 3117, 3118, 3129, 3130, 3144, 3155, 3241
Zero-point energy: 7.973 eV
Entropy at 298.15 K (vibrations below 60 cm^-1 counted as 60): 524.3 J/(mol K)
Rotational constants (GHz): 1.242, 0.454, 0.403

CC(=O)OCC(=O)Nc1cccc(Br)c1, C10H10BrNO3

Frequencies (harmonic, cm-1): 22, 33, 44, 58, 81, 104, 145, 168, 208, 213, 252, 294, 313, 364, 396, 441, 458, 528, 571, 611, 621, 658, 692, 697, 730, 787, 799, 858, 878, 881, 922, 978, 1001, 1001, 1011, 1042, 1076, 1087, 1096, 1124, 1186, 1247, 1263, 1282, 1315, 1336, 1354, 1395, 1418, 1442, 1479, 1486, 1487, 1518, 1590, 1641, 1644, 1758, 1781, 3070, 3083, 3146, 3181, 3188, 3189, 3195, 3220, 3258, 3529
Zero-point energy: 5.141 eV
Entropy at 298.15 K (vibrations below 60 cm^-1 counted as 60): 520.2 J/(mol K)
Rotational constants (GHz): 0.735, 0.205, 0.167